Relaxed molecules, calculated positions (Å). Atoms in the order of the SMILES, hydrogens last

Positions:
C1 0.966 -1.990 1.460
N2 0.522 -2.377 0.135
C3 0.039 -1.480 -0.637
Si4 -0.232 0.389 -0.390
C5 -0.932 0.981 -2.016
C6 1.382 1.272 -0.055
C7 -1.468 0.722 0.972
H8 0.422 -2.584 2.195
H9 0.833 -0.930 1.695
H10 2.021 -2.243 1.560
H11 -0.269 -1.864 -1.615
H12 -1.166 2.045 -1.976
H13 -0.225 0.825 -2.833
H14 -1.851 0.447 -2.264
H15 1.762 1.079 0.947
H16 2.147 0.961 -0.768
H17 1.246 2.350 -0.160
H18 -2.418 0.230 0.761
H19 -1.119 0.373 1.942
H20 -1.659 1.795 1.049

SMILES: C/N=C\[Si](C)(C)C


Positions:
N1 1.439 -0.460 -2.335
N2 0.893 -0.495 -1.020
C3 -0.535 -0.732 -1.133
C4 -1.155 -0.878 0.240
N5 -0.852 0.319 1.021
N6 -1.526 0.391 2.234
O7 -1.044 1.109 3.096
O8 -2.571 -0.230 2.327
C9 0.566 0.653 1.109
C10 1.125 0.746 -0.297
H11 2.439 -0.592 -2.253
H12 1.286 0.460 -2.751
H13 -0.682 -1.649 -1.699
H14 -1.029 0.090 -1.673
H15 -0.756 -1.766 0.741
H16 -2.231 -0.973 0.158
H17 0.668 1.604 1.619
H18 1.102 -0.114 1.677
H19 2.199 0.919 -0.236
H20 0.664 1.597 -0.822

SMILES: NN1CCN([N+](=O)[O-])CC1